## Isomers (computed, gas phase, 298.15 K)

### C10H12N4O5S2 (±0.3 kcal/mol)

isomer: ΔH relative to the lowest isomer listed (kcal/mol)
- NS(=O)(=O)[C@@H]1SC[C@H](C(=O)Cc2nccnn2)[C@H]1C(=O)O: 0.0
- NS(=O)(=O)[C@@H]1SC[C@@H](C(=O)Cc2nccnn2)[C@H]1C(=O)O: 0.1
- NS(=O)(=O)[C@@H]1SC[C@@H](C(=O)Cc2nccnn2)[C@@H]1C(=O)O: 2.5
- NS(=O)(=O)[C@@H]1SC[C@H](C(=O)Cc2nccnn2)[C@@H]1C(=O)O: 4.1

### C8H18O2SSi (±0.2 kcal/mol)

- C[Si](C)(C)[C@@H]1CC[C@H]1S(C)(=O)=O: 0.0
- C[Si](C)(C)[C@@H]1CC[C@@H]1S(C)(=O)=O: 1.4

### C11H11BrO2 (±0.2 kcal/mol)

- COc1ccc([C@@H](C=O)/C=C\Br)cc1: 0.0
- COc1ccc([C@@H](C=O)/C=C/Br)cc1: 0.9

### C9H12F3NO3 (±0.7 kcal/mol)

- CC(C)(C)[C@@H]1C(=O)NC(=O)[C@H]1OC(F)(F)F: 0.0
- O=C(O)/C(=N/O)[C@@H]1CCCC[C@H]1C(F)(F)F: 35.1
- CNCOc1cocc1CCOC(F)(F)F: 55.9
- CC[C@@](C)(COC(F)(F)F)Oc1ccno1: 62.5
- C#CO[C@@]1(OC(F)(F)F)CN[C@H](OCC)C1: 90.0

### C14H22ClN5O2 (±0.3 kcal/mol)

- N[C@@](O)(/N=C/[C@H]1CCCC[C@@H]2NCC[C@H]2C1)c1nc(Cl)no1: 0.0
- N[C@@](O)(/N=C/[C@H]1CCCC[C@H]2NCC[C@H]2C1)c1nc(Cl)no1: 0.1
- N[C@@](O)(/N=C\[C@@H]1CCCC[C@@H]2NCC[C@H]2C1)c1nc(Cl)no1: 1.6
- N[C@@](O)(/N=C/[C@H]1CCCC[C@@H]2NCC[C@@H]2C1)c1nc(Cl)no1: 2.5

### C9H13NO (±0.2 kcal/mol)

- NC(=O)/C=C/C=C/C1CCC1: 0.0
- NC(=O)/C=C/C=C\C1CCC1: 1.2
- NC(=O)/C=C\C=C\C1CCC1: 1.5
- NC(=O)/C=C\C=C/C1CCC1: 3.5

### C5H6BF3O2 (±0.5 kcal/mol)

- C=C(/C=C/B(O)O)C(F)(F)F: 0.0
- OB(O)C1=C[C@@H](C(F)(F)F)C1: 7.3

### C5H5FN4O6 (±0.3 kcal/mol)

- O=[N+]([O-])c1nc(F)oc1N(CO)O/C=N\O: 0.0
- O=[N+]([O-])c1nc(F)oc1N(CO)O/C=N/O: 0.8